Calculated positions (Å), relaxed positions (Å), forces (meV/Å, ±9) and work on the way back, half of force times distance (meV), a distorted molecule. Atoms in the order of the SMILES, hydrogens last

**CC(=O)NC[C@H](CO)[C@H]1CO1**

atom x y z x0 y0 z0 Fx Fy Fz work
C1 -0.648 -2.021 2.623 -0.731 -2.080 2.586 -3727 -2191 -1461 246
C2 -0.766 -0.737 1.905 -0.766 -0.737 1.905 710 856 29 0
O3 -1.776 -0.044 1.913 -1.776 -0.044 1.913 -68 -187 0 0
N4 0.378 -0.348 1.298 0.378 -0.348 1.298 -6 206 -220 0
C5 0.533 0.958 0.678 0.533 0.958 0.678 -2 -27 -89 0
C6 0.197 0.977 -0.813 0.197 0.977 -0.813 30 19 2 0
C7 -1.266 0.639 -1.093 -1.266 0.639 -1.093 -21 9 6 0
O8 -2.156 1.488 -0.410 -2.156 1.488 -0.410 2 -11 5 0
C9 1.096 0.038 -1.568 1.096 0.038 -1.568 -16 -12 28 0
C10 1.775 0.429 -2.800 1.775 0.429 -2.800 3 28 -14 0
O11 2.492 0.364 -1.561 2.492 0.364 -1.561 -4 -1 -12 0
H12 -0.883 -1.928 3.653 -0.883 -1.928 3.653 122 279 956 0
H13 0.202 -2.615 2.430 0.202 -2.615 2.430 1165 -262 -47 0
H14 -1.559 -2.679 2.217 -1.559 -2.679 2.217 1808 1294 805 0
H15 1.173 -0.958 1.345 1.173 -0.958 1.345 2 25 24 0
H16 -0.112 1.657 1.206 -0.112 1.657 1.206 3 -13 1 0
H17 1.568 1.269 0.811 1.568 1.269 0.811 -14 -3 1 0
H18 0.387 1.996 -1.161 0.387 1.996 -1.161 2 1 -7 0
H19 -1.456 -0.411 -0.839 -1.456 -0.411 -0.839 2 9 -7 0
H20 -1.458 0.756 -2.161 -1.458 0.756 -2.161 0 -6 13 0
H21 -2.217 1.146 0.493 -2.217 1.146 0.493 5 -1 -20 0
H22 0.903 -1.021 -1.419 0.903 -1.021 -1.419 2 7 -5 0
H23 1.624 1.431 -3.182 1.624 1.431 -3.182 3 -27 7 0
H24 2.052 -0.325 -3.525 2.052 -0.325 -3.525 3 8 1 0

Sum of the work: 246 meV. Energy above the relaxed shape: 271 meV